# Bond dissociation enthalpies (computed, gas phase, 298.15 K, ±2 kJ/mol)

## O=Cc1cccc(C(=O)OCCO)c1

bond: radicals formed; bond dissociation enthalpy (kJ/mol)
- C-C: [CH]=O + O=C(OCCO)c1c[c]ccc1; 413.2
- C-C: O=Cc1c[c]ccc1 + O=[C]OCCO; 449.8
- C-O: O=[C]c1cccc(C=O)c1 + [O]CCO; 421.4
- C-O: [O]C(=O)c1cccc(C=O)c1 + [CH2]CO; 380.9
- C-C: [CH2]OC(=O)c1cccc(C=O)c1 + [CH2]O; 364.3
- C-O: [CH2]COC(=O)c1cccc(C=O)c1 + [OH]; 399.5
- C-H: O=[C]c1cccc(C(=O)OCCO)c1 + [H]; 381.6
- C-H: O=Cc1[c]ccc(C(=O)OCCO)c1 + [H]; 475.9
- C-H: O=Cc1c[c]cc(C(=O)OCCO)c1 + [H]; 473.8
- C-H: O=Cc1cc[c]c(C(=O)OCCO)c1 + [H]; 476.7
- C-H: O=Cc1cccc(C(=O)O[CH]CO)c1 + [H]; 414.5
- C-H: O=Cc1cccc(C(=O)OC[CH]O)c1 + [H]; 381.4
- O-H: [O]CCOC(=O)c1cccc(C=O)c1 + [H]; 446.0
- C-H: O=Cc1[c]c(C(=O)OCCO)ccc1 + [H]; 478.9

## NC(=O)c1cc(C(F)(F)F)[nH]n1

- C-N: [NH2] + O=[C]c1cc(C(F)(F)F)[nH]n1; 430.9
- C-C: N[C]=O + FC(F)(F)c1c[c]n[nH]1; 453.9
- C-C: NC(=O)c1c[c][nH]n1 + F[C](F)F; 477.9
- C-F: NC(=O)c1cc([C](F)F)[nH]n1 + [F]; 500.0
- N-H: [NH]C(=O)c1cc(C(F)(F)F)[nH]n1 + [H]; 484.1
- C-H: NC(=O)c1[c]c(C(F)(F)F)[nH]n1 + [H]; 516.6
- N-H: NC(=O)C1=N[N]C(C(F)(F)F)=C1 + [H]; 465.7